Enthalpies of homolysis, calculated (gas phase, 298.15 K, ±2 kJ/mol)

CN(C)C(CN)CCC=O:

bond,radicals formed,enthalpy of homolysis (kJ/mol)
N-H,CN(C)C(C[NH])CCC=O + [H] (hydrogen atom),417
C-H,CN(C)C([CH]CC=O)CN + [H] (hydrogen atom),416
C-H,CN(C)[C](CN)CCC=O + [H] (hydrogen atom),388
C-H,[CH2]N(C)C(CN)CCC=O + [H] (hydrogen atom),384
C-H,CN(C)C([CH]N)CCC=O + [H] (hydrogen atom),384
C-H,CN(C)C(CN)CC[C]=O + [H] (hydrogen atom),374
C-H,CN(C)C(CN)C[CH]C=O + [H] (hydrogen atom),373
C-N,[CH2]C(CCC=O)N(C)C + [NH2] (amino radical),358
C-C,[CH2]CC(CN)N(C)C + [CH]=O (formyl radical),348
C-C,[CH2]C(CN)N(C)C + [CH2]C=O,344
C-C,CN(C)[CH]CN + [CH2]CC=O,337
C-N,C[N]C + NC[CH]CCC=O,326
C-N,[CH3] (methyl radical) + C[N]C(CN)CCC=O,319
C-C,CN(C)[CH]CCC=O + [CH2]N,308

CN(C)C(CS)CCS(C)(=O)=O:

bond,radicals formed,enthalpy of homolysis (kJ/mol)
C-H,[CH2]S(=O)(=O)CCC(CS)N(C)C + [H] (hydrogen atom),437
C-H,CN(C)C(CS)C[CH]S(C)(=O)=O + [H] (hydrogen atom),417
C-H,CN(C)C([CH]CS(C)(=O)=O)CS + [H] (hydrogen atom),410
C-C,[CH2]C(CS)N(C)C + [CH2]S(C)(=O)=O,387
C-H,CN(C)C([CH]S)CCS(C)(=O)=O + [H] (hydrogen atom),383
C-H,[CH2]N(C)C(CS)CCS(C)(=O)=O + [H] (hydrogen atom),383
C-H,CN(C)[C](CS)CCS(C)(=O)=O + [H] (hydrogen atom),375
S-H,CN(C)C(C[S])CCS(C)(=O)=O + [H] (hydrogen atom),360
C-C,CN(C)[CH]CS + [CH2]CS(C)(=O)=O,326
C-N,[CH3] (methyl radical) + C[N]C(CS)CCS(C)(=O)=O,324
C-N,C[N]C + CS(=O)(=O)CC[CH]CS,322
C-S,[CH2]C(CCS(C)(=O)=O)N(C)C + [SH] (sulfanyl radical),309
C-C,CN(C)[CH]CCS(C)(=O)=O + [CH2]S,309
C-S,[CH2]CC(CS)N(C)C + C[S](=O)=O,301
C-S,CN(C)C(CS)CC[S](=O)=O + [CH3] (methyl radical),291

CN(C)CC(C=O)CCCl:

bond,radicals formed,enthalpy of homolysis (kJ/mol)
C-H,CN(C)CC([CH]CCl)C=O + [H] (hydrogen atom),414
C-H,CN(C)CC(C=O)C[CH]Cl + [H] (hydrogen atom),409
C-H,[CH2]N(C)CC(C=O)CCCl + [H] (hydrogen atom),388
C-H,CN(C)[CH]C(C=O)CCCl + [H] (hydrogen atom),379
C-H,CN(C)CC([C]=O)CCCl + [H] (hydrogen atom),372
C-C,[CH2]C(C=O)CN(C)C + [CH2]Cl,369
C-H,CN(C)C[C](C=O)CCCl + [H] (hydrogen atom),365
C-Cl,[CH2]CC(C=O)CN(C)C + [Cl] (chlorine atom),355
C-C,CN(C)C[CH]CCCl + [CH]=O (formyl radical),341
C-C,CN(C)C[CH]C=O + [CH2]CCl,333
C-N,C[N]C + [CH2]C(C=O)CCCl,331
C-N,[CH3] (methyl radical) + C[N]CC(C=O)CCCl,328
C-C,[CH2]N(C)C + O=C[CH]CCCl,300

CN(C)CC(CCS(C)(=O)=O)N(C)C:

bond,radicals formed,enthalpy of homolysis (kJ/mol)
C-H,[CH2]S(=O)(=O)CCC(CN(C)C)N(C)C + [H] (hydrogen atom),436
C-H,CN(C)CC(C[CH]S(C)(=O)=O)N(C)C + [H] (hydrogen atom),414
C-H,CN(C)CC([CH]CS(C)(=O)=O)N(C)C + [H] (hydrogen atom),410
C-C,[CH2]C(CN(C)C)N(C)C + [CH2]S(C)(=O)=O,396
C-H,[CH2]N(C)CC(CCS(C)(=O)=O)N(C)C + [H] (hydrogen atom),386
C-H,CN(C)[CH]C(CCS(C)(=O)=O)N(C)C + [H] (hydrogen atom),383
C-H,[CH2]N(C)C(CCS(C)(=O)=O)CN(C)C + [H] (hydrogen atom),383
C-H,CN(C)C[C](CCS(C)(=O)=O)N(C)C + [H] (hydrogen atom),380
C-C,CN(C)[CH]CN(C)C + [CH2]CS(C)(=O)=O,332
C-N,C[N]C + [CH2]C(CCS(C)(=O)=O)N(C)C,330
C-N,[CH3] (methyl radical) + C[N]CC(CCS(C)(=O)=O)N(C)C,326
C-N,C[N]C(CCS(C)(=O)=O)CN(C)C + [CH3] (methyl radical),324
C-N,CN(C)C[CH]CCS(C)(=O)=O + C[N]C,323
C-S,[CH2]CC(CN(C)C)N(C)C + C[S](=O)=O,309
C-C,[CH2]N(C)C + CN(C)[CH]CCS(C)(=O)=O,302
C-S,CN(C)CC(CC[S](=O)=O)N(C)C + [CH3] (methyl radical),292

CN(C)CC(O)CC[N+](=O)[O-]:

bond,radicals formed,enthalpy of homolysis (kJ/mol)
O-H,CN(C)CC([O])CC[N+](=O)[O-] + [H] (hydrogen atom),443
C-H,CN(C)CC(O)[CH]C[N+](=O)[O-] + [H] (hydrogen atom),422
C-O,CN(C)C[CH]CC[N+](=O)[O-] + [OH] (hydroxyl radical),408
C-H,[CH2]N(C)CC(O)CC[N+](=O)[O-] + [H] (hydrogen atom),405
C-H,CN(C)CC(O)C[CH][N+](=O)[O-] + [H] (hydrogen atom),405
C-H,CN(C)[CH]C(O)CC[N+](=O)[O-] + [H] (hydrogen atom),400
C-C,[CH2]C(O)CN(C)C + [CH2][N+](=O)[O-],388
C-H,CN(C)C[C](O)CC[N+](=O)[O-] + [H] (hydrogen atom),387
C-C,CN(C)C[CH]O + [CH2]C[N+](=O)[O-],368
C-N,C[N]C + [CH2]C(O)CC[N+](=O)[O-],346
C-C,[CH2]N(C)C + O=[N+]([O-])CC[CH]O,341
C-N,[CH3] (methyl radical) + C[N]CC(O)CC[N+](=O)[O-],329
C-N,[CH2]CC(O)CN(C)C + O=[N+][O-],264

COC(=O)C(CBr)CCC(C)(C)C:

bond,radicals formed,enthalpy of homolysis (kJ/mol)
C-H,[CH2]C(C)(C)CCC(CBr)C(=O)OC + [H] (hydrogen atom),428
C-O,C[O] (methoxy radical) + CC(C)(C)CCC([C]=O)CBr,422
C-H,[CH2]OC(=O)C(CBr)CCC(C)(C)C + [H] (hydrogen atom),417
C-H,COC(=O)C([CH]Br)CCC(C)(C)C + [H] (hydrogen atom),416
C-H,COC(=O)C(CBr)C[CH]C(C)(C)C + [H] (hydrogen atom),414
C-H,COC(=O)C([CH]CC(C)(C)C)CBr + [H] (hydrogen atom),413
C-C,[CH2]C(CBr)C(=O)OC + [CH2]C(C)(C)C,377
C-H,COC(=O)[C](CBr)CCC(C)(C)C + [H] (hydrogen atom),376
C-C,CO[C]=O + CC(C)(C)CC[CH]CBr,372
C-O,[CH3] (methyl radical) + CC(C)(C)CCC(CBr)C([O])=O,371
C-C,COC(=O)C(CBr)CC[C](C)C + [CH3] (methyl radical),366
C-C,[CH2]CC(CBr)C(=O)OC + C[C](C)C (tert-butyl radical),362
C-C,COC(=O)[CH]CCC(C)(C)C + [CH2]Br,347
C-C,COC(=O)[CH]CBr + [CH2]CC(C)(C)C,344
C-Br,[CH2]C(CCC(C)(C)C)C(=O)OC + [Br] (bromine atom),300